Enthalpies of isomers, computed (gas phase, 298.15 K)

**C9H14O (±0.2 kcal/mol)**

isomer	relative enthalpy (kcal/mol)
O=C[C@@H]1C[C@@H]2CCC[C@H]1C2	1.2
O=C[C@@H]1C[C@H]2CCC[C@@H]1C2	0.0

**C15H30N4O (±0.9 kcal/mol)**

isomer	relative enthalpy (kcal/mol)
NN[C@@H]1CN[C@@H]1OCN1CCCC[C@H]2CCCCC[C@@H]21	43.1
CC(=O)NCN(CNN)[C@@H]1CCC[C@H]2CCC[C@@H]2CC1	1.9
CN[C@@]12[C@H](CCO)[C@H]3CCCC[C@@H]3[C@@H]1CNCN2CN	0.0

**C13H25ClOSSi (±0.3 kcal/mol)**

isomer	relative enthalpy (kcal/mol)
CO[C@@H]1SCC[C@@H]2CCC[C@@](Cl)([Si](C)(C)C)[C@H]21	5.4
CO[C@@H]1SCC[C@@H]2CCC[C@@](Cl)([Si](C)(C)C)[C@@H]21	1.5
CO[C@@H]1SCC[C@@H]2CCC[C@](Cl)([Si](C)(C)C)[C@H]21	1.2
CO[C@@H]1SCC[C@@H]2CCC[C@](Cl)([Si](C)(C)C)[C@@H]21	0.0

**C11H13NO2 (±0.2 kcal/mol)**

isomer	relative enthalpy (kcal/mol)
COCC(=O)/N=C\Cc1ccccc1	0.5
COCC(=O)/N=C/Cc1ccccc1	0.0

**C10H15NO3S2 (±0.7 kcal/mol)**

isomer	relative enthalpy (kcal/mol)
CSc1occ2c1[C@@](CCO)(NO)CCS2	84.9
CO[C@@H]1CCC[C@@H](S(=O)(=O)c2nccs2)C1	51.9
NC(=O)OC(=O)[C@@H]1CCS[C@@H]2CCSC[C@H]21	0.0

**C7H12O (±0.18 kcal/mol)**

isomer	relative enthalpy (kcal/mol)
C=C(/C=C\C)CCO	3.3
C=C(/C=C/C)CCO	0.0

**C8H15NO2S (±0.5 kcal/mol)**

isomer	relative enthalpy (kcal/mol)
CO[C@@H]1CCCO[C@H]2NCS[C@H]21	33.0
C=C[C@@H](OC(=O)CSC)N(C)C	27.5
CC(C)(C)[C@@H](C#N)CS(C)(=O)=O	14.0
C[S@@](=O)[C@H]1CC[C@H](C(N)=O)CC1	3.7
CC(C)(C)CC(=S)OCC(N)=O	0.0

**C2H4FNS (±0.15 kcal/mol)**

isomer	relative enthalpy (kcal/mol)
FC/N=C\S	2.4
FC/N=C/S	0.0